# Bond lengths and angles (computed, gas phase, atoms numbered as in the SMILES, hydrogens last)

## C[C@@H]1CSCC[C@H]1CS[C@H]1CCCCCCN1

bond: length (Å)
- C1-C2: 1.525
- C2-C3: 1.527
- C3-S4: 1.804
- S4-C5: 1.804
- C5-C6: 1.520
- C6-C7: 1.530
- C7-C8: 1.528
- C8-S9: 1.809
- S9-C10: 1.844
- C10-C11: 1.526
- C11-C12: 1.525
- C12-C13: 1.530
- C13-C14: 1.538
- C14-C15: 1.527
- C15-C16: 1.523
- C16-N17: 1.451
- C7-C2: 1.535
- N17-C10: 1.437
- C1-H18: 1.091
- C1-H19: 1.089
- C1-H20: 1.093
- C2-H21: 1.093
- C3-H22: 1.090
- C3-H23: 1.094
- C5-H24: 1.092
- C5-H25: 1.089
- C6-H26: 1.094
- C6-H27: 1.093
- C7-H28: 1.100
- C8-H29: 1.090
- C8-H30: 1.092
- C10-H31: 1.092
- C11-H32: 1.092
- C11-H33: 1.094
- C12-H34: 1.092
- C12-H35: 1.094
- C13-H36: 1.094
- C13-H37: 1.091
- C14-H38: 1.095
- C14-H39: 1.091
- C15-H40: 1.093
- C15-H41: 1.095
- C16-H42: 1.094
- C16-H43: 1.093
- N17-H44: 1.009

angle: value (degrees)
- C1-C2-C3: 109.3
- C1-C2-C7: 112.0
- C3-C2-C7: 110.5
- C2-C3-S4: 113.9
- C3-S4-C5: 97.3
- S4-C5-C6: 112.2
- C5-C6-C7: 113.0
- C6-C7-C8: 110.6
- C6-C7-C2: 112.2
- C8-C7-C2: 113.3
- C7-C8-S9: 112.7
- C8-S9-C10: 98.7
- S9-C10-C11: 105.6
- S9-C10-N17: 111.2

## CN(CC(F)(F)F)C(=O)C[SiH3]

bond: length (Å)
- C1-N2: 1.455
- N2-C3: 1.440
- C3-C4: 1.513
- C4-F5: 1.331
- C4-F6: 1.344
- C4-F7: 1.336
- N2-C8: 1.374
- C8=O9: 1.219
- C8-C10: 1.505
- C10-Si11: 1.883
- C1-H12: 1.086
- C1-H13: 1.087
- C1-H14: 1.090
- C3-H15: 1.086
- C3-H16: 1.089
- C10-H17: 1.089
- C10-H18: 1.089
- Si11-H19: 1.475
- Si11-H20: 1.478
- Si11-H21: 1.471

angle: value (degrees)
- C1-N2-C3: 118.7
- C1-N2-C8: 123.6
- C3-N2-C8: 117.4
- N2-C3-C4: 112.6
- C3-C4-F5: 112.3
- C3-C4-F6: 111.7
- C3-C4-F7: 110.3
- F5-C4-F6: 107.0
- F5-C4-F7: 108.1
- F6-C4-F7: 107.2
- N2-C8-O9: 121.7
- N2-C8-C10: 117.2
- O9-C8-C10: 121.1
- C8-C10-Si11: 111.6